## Effects of one substituent (computed, gas phase, 298.15 K, machine-learned potential, ±0.5 kcal/mol)

### Bond dissociation enthalpy

substituent: molecule | product | bond dissociation enthalpy (kcal/mol)
- trifluoromethyl: COC(O)(CC(F)(F)F)c1ccc(C)cc1 | COC(O)([CH]C(F)(F)F)c1ccc(C)cc1 + [H] | 103.3
- cyanomethyl: COC(O)(CCC#N)c1ccc(C)cc1 | COC(O)([CH]CC#N)c1ccc(C)cc1 + [H] | 101.7
- H: COC(C)(O)c1ccc(C)cc1 | [CH2]C(O)(OC)c1ccc(C)cc1 + [H] | 103.2
- acetyl: COC(O)(CC(C)=O)c1ccc(C)cc1 | COC(O)([CH]C(C)=O)c1ccc(C)cc1 + [H] | 96.4
- methylthio: COC(O)(CSC)c1ccc(C)cc1 | COC(O)([CH]SC)c1ccc(C)cc1 + [H] | 96.7

### Imine formation with methylamine with CN

substituent: molecule | product | reaction enthalpy (kcal/mol)
- silyl: NC(=O)C(C=O)C[SiH3] | CN=CC(C[SiH3])C(N)=O + O | -6.0
- 2-thienyl: NC(=O)C(C=O)Cc1cccs1 | CN=CC(Cc1cccs1)C(N)=O + O | -5.3
- vinyl: C=CCC(C=O)C(N)=O | C=CCC(C=NC)C(N)=O + O | -5.9
- fluoromethyl: NC(=O)C(C=O)CCF | CN=CC(CCF)C(N)=O + O | -5.7
- H: CC(C=O)C(N)=O | CN=CC(C)C(N)=O + O | -5.8

### Oxidation of the sulfur atom with hydrogen peroxide with OO

substituent: molecule | product | reaction enthalpy (kcal/mol)
- cyano: C=CCSCC#N | C=CCS(=O)CC#N + O | -50.3
- methoxy: C=CCSCOC | C=CCS(=O)COC + O | -48.3
- bromo: C=CCSCBr | C=CCS(=O)CBr + O | -48.2
- dimethylamino: C=CCSCN(C)C | C=CCS(=O)CN(C)C + O | -49.0
- chloro: C=CCSCCl | C=CCS(=O)CCl + O | -49.3